Bonds broken and formed (computed, gas phase, 298.15 K, bond dissociation enthalpies in kcal/mol, ±0.5 kcal/mol)

CC(C)COCN + bromine, BrBr -> CC(C)Br + NCOCBr
Broken: C-C in CC(C)COCN 85.0, Br-Br in bromine, BrBr 46.0
Formed: C-Br in CC(C)Br 71.2, C-Br in NCOCBr 69.1
ΔH = 131.0 - 140.3 = -9.3 kcal/mol